Bonds broken and formed (calculated, gas phase, 298.15 K, bond dissociation enthalpies in kJ/mol, machine-learned potential, ±2 kJ/mol)

O=C(CC1CC1)NC[N+](=O)[O-] + [H][H] → NC(=O)CC1CC1 + C[N+](=O)[O-]: ΔH -44 kJ/mol
  broken: N-C in O=C(CC1CC1)NC[N+](=O)[O-] 411, H-H in [H][H] 435
  formed: N-H in NC(=O)CC1CC1 467, C-H in C[N+](=O)[O-] 423

OCSSCO + C → CSSCO + CO: ΔH 39 kJ/mol
  broken: S-C in OCSSCO 250, C-H in C 438
  formed: S-C in CSSCO 247, C-H in CO 402

c1c(C2CC2)n[nH]c1C1CC1 + CCl → CC1CC1 + Clc1cc(C2CC2)n[nH]1: ΔH 17 kJ/mol
  broken: C-C in c1c(C2CC2)n[nH]c1C1CC1 500, C-Cl in CCl 350
  formed: C-C in CC1CC1 412, C-Cl in Clc1cc(C2CC2)n[nH]1 421